Calculated vibrations of COC(=O)[C@H]1CO[C@H](C=O)C1, C7H10O4 (isolated molecules, harmonic):

Frequencies (harmonic, cm-1): 20, 40, 60, 104, 154, 172, 180, 233, 327, 358, 396, 451, 592, 628, 653, 718, 814, 837, 875, 907, 949, 969, 987, 1034, 1080, 1094, 1116, 1130, 1186, 1211, 1215, 1229, 1249, 1257, 1310, 1324, 1360, 1376, 1401, 1403, 1480, 1497, 1500, 1509, 1527, 1781, 1796, 2951, 3011, 3060, 3067, 3091, 3103, 3141, 3151, 3156, 3182
Zero-point energy: 106.4 kcal/mol
Entropy at 298.15 K (vibrations below 60 cm^-1 counted as 60): 437.6 J/(mol K)
Rotational constants (GHz): 3.194, 0.585, 0.559